**Geometry and vibrations (computed, isolated molecules, Å, at the energy minimum)**

c1c[nH]c(N[C@@]23CNCC[C@@H]2Nc2nn[nH]c23)c1, C11H15N7

33
C11H15N7
C -4.138 0.908 -0.509
C 1.969 -0.839 -1.615
C 0.844 1.103 0.664
H 2.417 -2.114 2.135
N 1.026 1.012 2.098
C 1.294 -1.397 0.460
H 1.802 1.379 0.220
N 2.411 -0.738 -2.882
C 1.622 -1.390 1.942
H -1.121 1.944 -1.331
H -3.698 2.651 -1.739
H 3.001 -2.178 -0.472
H 2.156 -0.014 3.516
N -0.993 -0.519 0.365
H -0.316 0.720 -3.049
H 0.743 -2.316 0.208
C 0.755 -0.238 -1.465
H 0.133 1.896 0.446
H 0.739 -1.727 2.490
H -1.184 -1.493 0.162
C -1.989 1.419 -0.973
H 0.140 0.789 2.536
C 0.378 -0.210 -0.006
N 2.497 -1.306 -0.403
H -3.597 -0.743 0.712
N -3.305 -0.012 0.091
H 2.961 0.297 1.983
C -2.001 0.291 -0.184
H -5.205 0.834 -0.414
N 1.490 -0.074 -3.553
N 0.506 0.261 -2.696
C 2.015 -0.003 2.436
C -3.350 1.807 -1.171

Harmonic vibrations (cm^-1): 33, 79, 100, 120, 129, 150, 209, 230, 272, 293, 332, 348, 363, 387, 430, 446, 494, 528, 561, 588, 620, 625, 642, 671, 707, 713, 726, 737, 762, 791, 804, 816, 853, 865, 868, 884, 896, 938, 968, 991, 1012, 1029, 1037, 1052, 1060, 1072, 1105, 1115, 1140, 1154, 1173, 1176, 1191, 1226, 1242, 1262, 1278, 1298, 1326, 1339, 1360, 1364, 1375, 1391, 1400, 1407, 1427, 1448, 1458, 1477, 1480, 1499, 1503, 1526, 1538, 1550, 1616, 1627, 2940, 3032, 3049, 3056, 3076, 3103, 3127, 3252, 3264, 3283, 3503, 3511, 3558, 3659, 3683
Zero-point energy: 723 kJ/mol
Entropy at 298.15 K (vibrations below 60 cm^-1 counted as 60): 490.5 J/(mol K)
Rotational constants (GHz): 0.610, 0.386, 0.273

c1c[nH]c(N[C@@]23CNCC[C@H]2Nc2nn[nH]c23)c1, C11H15N7

33
C11H15N7
N -3.440 0.009 -0.263
C 1.980 1.723 -2.011
C 0.846 -1.464 2.226
C -0.900 -2.888 2.298
H 1.704 2.786 -2.076
H 1.123 -0.155 -2.679
H 3.078 1.802 -0.288
C 0.283 -1.523 0.969
N -1.643 0.470 -2.010
C 0.096 -2.336 3.066
C 0.044 0.574 -0.218
H 0.276 -2.545 4.106
H -1.382 -2.575 0.254
H -1.676 -3.589 2.546
C -2.221 0.349 -0.725
N 0.529 -0.828 -0.234
N 2.261 1.319 -0.631
H -1.842 0.281 2.374
H 1.446 1.250 1.291
N -0.767 -2.398 1.028
H 1.525 -0.795 -0.426
N -3.361 -0.005 1.053
C -1.353 0.566 0.311
H 0.584 1.262 -3.594
H 1.706 -0.878 2.502
N -2.101 0.318 1.403
C 1.132 1.513 0.281
H -1.542 -0.438 -2.449
H 0.755 2.545 0.290
C 0.834 0.894 -2.598
C -0.333 1.053 -1.657
H -0.529 2.126 -1.546
H 2.888 1.579 -2.594

Harmonic vibrations (cm^-1): 42, 68, 78, 109, 151, 158, 211, 256, 298, 301, 335, 378, 399, 440, 453, 479, 513, 540, 552, 574, 619, 635, 641, 689, 699, 711, 728, 754, 770, 791, 810, 839, 866, 874, 882, 894, 915, 940, 992, 995, 1015, 1029, 1046, 1054, 1067, 1097, 1111, 1130, 1139, 1147, 1162, 1175, 1189, 1205, 1223, 1269, 1280, 1292, 1303, 1332, 1335, 1353, 1368, 1378, 1412, 1419, 1434, 1446, 1449, 1481, 1490, 1498, 1505, 1514, 1516, 1542, 1596, 1610, 2959, 2974, 3009, 3054, 3090, 3096, 3107, 3243, 3257, 3279, 3496, 3511, 3558, 3653, 3666
Zero-point energy: 723 kJ/mol
Entropy at 298.15 K (vibrations below 60 cm^-1 counted as 60): 486.4 J/(mol K)
Rotational constants (GHz): 0.669, 0.432, 0.311

C[C@@H](CO)O[C@@H]1C[C@H](C(N)=O)CN1, C8H16N2O3

29
C8H16N2O3
H 0.493 2.953 0.545
H -0.494 -0.461 1.490
H -0.078 -3.834 -0.675
C -1.524 0.400 -0.228
H -3.219 3.172 -1.356
C -0.061 2.051 0.786
C 2.274 -1.845 0.872
H -2.448 0.003 0.188
N 0.723 0.864 0.455
H -0.276 2.043 1.855
H -2.311 3.604 -2.766
H 2.766 -1.478 -0.037
H 0.323 -2.512 1.426
N -2.345 3.213 -1.842
C 0.925 -3.543 -0.373
C -1.379 1.926 -0.013
H 1.939 -0.068 1.534
H 1.386 -4.370 0.165
H 1.038 0.974 -0.507
H 2.833 -2.711 1.227
C -1.230 2.611 -1.355
H 1.510 -3.342 -1.270
C 0.873 -2.308 0.501
O -0.178 2.600 -1.969
O 2.313 -0.888 1.905
C -0.284 -0.206 0.445
O 0.139 -1.333 -0.252
H -1.484 0.140 -1.285
H -2.224 2.343 0.535

Harmonic vibrations (cm^-1): 20, 32, 53, 99, 132, 187, 192, 209, 228, 260, 266, 302, 306, 370, 398, 476, 486, 539, 580, 590, 647, 747, 772, 784, 793, 852, 872, 925, 940, 952, 975, 997, 1027, 1067, 1090, 1099, 1111, 1123, 1135, 1156, 1173, 1185, 1198, 1255, 1268, 1284, 1291, 1310, 1324, 1347, 1370, 1376, 1411, 1416, 1428, 1438, 1465, 1489, 1492, 1494, 1499, 1508, 1512, 1628, 1756, 2997, 3006, 3014, 3048, 3058, 3068, 3077, 3083, 3126, 3128, 3139, 3142, 3464, 3531, 3608, 3752
Zero-point energy: 664 kJ/mol
Entropy at 298.15 K (vibrations below 60 cm^-1 counted as 60): 483.5 J/(mol K)
Rotational constants (GHz): 1.670, 0.409, 0.372

C[C@@H](CO)O[C@H]1C[C@H](C(N)=O)CN1, C8H16N2O3

29
C8H16N2O3
C -1.239 2.427 -1.362
O -1.702 1.378 -2.176
C 1.179 -0.576 1.097
H -1.811 2.497 -0.429
C 0.240 2.355 -0.999
H 2.172 2.043 -1.907
H -1.485 0.556 -1.696
C -0.047 -1.313 1.681
H -2.002 -1.574 0.676
H 0.834 1.244 -2.766
H -1.619 0.087 1.160
O 0.276 -3.321 0.427
H 0.493 3.318 -0.549
N -0.590 -0.578 -0.530
N 0.051 -3.543 2.659
C 0.114 -2.808 1.523
C -1.204 -0.842 0.773
O 0.500 1.439 0.081
H -0.068 -3.117 3.557
H -0.367 -1.479 -0.944
C 1.129 2.129 -2.207
H -0.223 -1.049 2.723
H 1.371 -0.064 -1.036
H -1.400 3.352 -1.920
C 0.680 0.076 -0.206
H 1.985 -1.274 0.882
H 1.549 0.193 1.771
H 0.151 -4.540 2.592
H 1.034 2.983 -2.877

Harmonic vibrations (cm^-1): 12, 28, 35, 81, 158, 186, 194, 203, 238, 260, 272, 294, 313, 374, 420, 480, 541, 570, 599, 685, 721, 748, 774, 798, 811, 818, 881, 910, 926, 940, 950, 975, 996, 1012, 1048, 1074, 1092, 1109, 1121, 1142, 1159, 1194, 1216, 1234, 1257, 1278, 1291, 1326, 1332, 1354, 1367, 1388, 1400, 1403, 1423, 1443, 1478, 1482, 1492, 1500, 1502, 1511, 1517, 1628, 1749, 2994, 3046, 3049, 3072, 3072, 3077, 3083, 3090, 3123, 3133, 3138, 3141, 3484, 3506, 3609, 3754
Zero-point energy: 664 kJ/mol
Entropy at 298.15 K (vibrations below 60 cm^-1 counted as 60): 480.8 J/(mol K)
Rotational constants (GHz): 1.901, 0.413, 0.392

CCOC#Cc1cncnn1, C7H7N3O

18
C7H7N3O
O -1.136 -2.042 -0.868
H -2.612 -2.313 -2.206
N 2.409 0.915 3.057
H -2.114 -0.278 -3.583
H 2.778 2.937 3.331
C 0.864 0.544 1.296
H -2.774 -0.835 -1.235
H 1.809 -0.983 2.510
C -1.378 -0.667 -2.881
H -0.680 -1.301 -3.424
C -0.488 -1.174 -0.163
C 0.117 -0.362 0.494
N 1.441 2.700 1.806
C -2.084 -1.454 -1.806
N 0.740 1.853 1.055
C 2.230 2.208 2.752
C 1.713 0.078 2.316
H -0.836 0.173 -2.451

Harmonic vibrations (cm^-1): 23, 48, 69, 100, 154, 229, 259, 377, 379, 412, 445, 487, 526, 590, 641, 774, 777, 819, 861, 929, 994, 998, 1035, 1068, 1113, 1124, 1164, 1202, 1213, 1320, 1358, 1396, 1414, 1426, 1460, 1494, 1507, 1521, 1532, 1609, 2336, 3051, 3074, 3131, 3136, 3158, 3184, 3212
Zero-point energy: 354 kJ/mol
Entropy at 298.15 K (vibrations below 60 cm^-1 counted as 60): 425.9 J/(mol K)
Rotational constants (GHz): 3.537, 0.467, 0.423

FC(F)(F)Oc1ccsc1Cl, C5H2ClF3OS

13
C5H2ClF3OS
C -1.779 0.024 -1.493
H 0.190 0.826 -1.916
S -2.481 -0.983 -0.295
C -0.980 -1.144 0.517
C -0.448 0.229 -1.285
Cl -0.816 -2.074 1.931
F 1.725 1.722 0.226
F 0.965 0.878 2.044
C 0.004 -0.445 -0.121
O 1.320 -0.468 0.304
H -2.391 0.408 -2.291
F 2.963 0.403 1.393
C 1.730 0.626 0.987

Harmonic vibrations (cm^-1): 31, 61, 97, 177, 183, 308, 323, 360, 443, 480, 506, 549, 611, 634, 661, 689, 710, 771, 847, 889, 898, 1032, 1073, 1116, 1217, 1252, 1265, 1312, 1426, 1464, 1597, 3240, 3263
Zero-point energy: 176 kJ/mol
Entropy at 298.15 K (vibrations below 60 cm^-1 counted as 60): 415.4 J/(mol K)
Rotational constants (GHz): 1.390, 0.634, 0.479